## Conformers, computed (gas phase, atoms numbered as in the SMILES, hydrogens last, ±0.4 kJ/mol)

### CNc1ccc(CCO)c(C(=O)Nc2nc(Cl)ncc2/C=N/O)n1

| conformer | shape | ΔE (kJ/mol) |
| --- | --- | --- |
| 1 | C1-N2-C3-C4 18°; C5-C6-C7-C8 -79°; C6-C7-C8-O9 -55°; C7-C8-O9-H35 -30°; C6-C10-C11-O12 -50°; hydrogen bond O9-H···O12 1.93 Å; hydrogen bond N13-H···N22 1.98 Å | 0.00 |
| 2 | C1-N2-C3-C4 15°; C5-C6-C7-C8 -101°; C6-C7-C8-O9 -153°; C7-C8-O9-H35 68°; C6-C10-C11-O12 -14°; hydrogen bond N13-H···N24 2.07 Å | 2.30 |
| 3 | C1-N2-C3-C4 15°; C5-C6-C7-C8 -99°; C6-C7-C8-O9 62°; C7-C8-O9-H35 -174°; C6-C10-C11-O12 7° | 2.79 |
| 4 | C1-N2-C3-C4 -162°; C5-C6-C7-C8 92°; C6-C7-C8-O9 -173°; C7-C8-O9-H35 -162°; C6-C10-C11-O12 20°; hydrogen bond N13-H···N22 1.98 Å | 6.28 |
| 5 | C1-N2-C3-C4 171°; C5-C6-C7-C8 -88°; C6-C7-C8-O9 -58°; C7-C8-O9-H35 -43°; C6-C10-C11-O12 -5°; hydrogen bond O9-H···O12 2.01 Å; hydrogen bond N13-H···N24 1.93 Å | 8.67 |

### CNc1ccc(CCO)c(C(=O)Nc2nc(Cl)ncc2/C=N\O)n1

| conformer | shape | ΔE (kJ/mol) |
| --- | --- | --- |
| 1 | C1-N2-C3-C4 -170°; C5-C6-C7-C8 -87°; C6-C7-C8-O9 -64°; C7-C8-O9-H35 -60°; C6-C10-C11-O12 12°; hydrogen bond O9-H···N22 2.25 Å; hydrogen bond O23-H···O9 2.12 Å | 0.00 |
| 2 | C1-N2-C3-C4 -170°; C5-C6-C7-C8 91°; C6-C7-C8-O9 -64°; C7-C8-O9-H35 171°; C6-C10-C11-O12 15° | 15.00 |
| 3 | C1-N2-C3-C4 -14°; C5-C6-C7-C8 -103°; C6-C7-C8-O9 -174°; C7-C8-O9-H35 75°; C6-C10-C11-O12 14° | 15.87 |
| 4 | C1-N2-C3-C4 -170°; C5-C6-C7-C8 94°; C6-C7-C8-O9 -62°; C7-C8-O9-H35 -74°; C6-C10-C11-O12 11°; hydrogen bond N13-H···N24 2.03 Å | 22.19 |
| 5 | C1-N2-C3-C4 173°; C5-C6-C7-C8 -80°; C6-C7-C8-O9 -55°; C7-C8-O9-H35 -32°; C6-C10-C11-O12 -40°; hydrogen bond O9-H···O12 1.92 Å | 22.86 |

### CNc1ccc(CO)cc1OC

| conformer | shape | ΔE (kJ/mol) |
| --- | --- | --- |
| 1 | C1-N2-C3-C4 17°; C5-C6-C7-O8 120°; C6-C7-O8-H21 -50°; C9-C10-O11-C12 -1° | 0.00 |
| 2 | C1-N2-C3-C4 17°; C5-C6-C7-O8 -119°; C6-C7-O8-H21 50°; C9-C10-O11-C12 1° | 0.05 |
| 3 | C1-N2-C3-C4 -18°; C5-C6-C7-O8 141°; C6-C7-O8-H21 172°; C9-C10-O11-C12 1° | 6.35 |
| 4 | C1-N2-C3-C4 -19°; C5-C6-C7-O8 60°; C6-C7-O8-H21 48°; C9-C10-O11-C12 -90° | 11.21 |

### CNc1ccc(CSc2c[nH]cn2)nc1

| conformer | shape | ΔE (kJ/mol) |
| --- | --- | --- |
| 1 | C1-N2-C3-C4 -19°; C5-C6-C7-S8 -92°; C6-C7-S8-C9 66°; C7-S8-C9-C10 -123° | 0.00 |
| 2 | C1-N2-C3-C4 19°; C5-C6-C7-S8 94°; C6-C7-S8-C9 -64°; C7-S8-C9-C10 120° | 0.02 |
| 3 | C1-N2-C3-C4 -165°; C5-C6-C7-S8 -92°; C6-C7-S8-C9 64°; C7-S8-C9-C10 -121° | 1.19 |
| 4 | C1-N2-C3-C4 19°; C5-C6-C7-S8 -54°; C6-C7-S8-C9 -69°; C7-S8-C9-C10 -1° | 3.33 |

### CNc1ccc(C[Si](C)(C)C)cc1N(C)c1nnno1

| conformer | shape | ΔE (kJ/mol) |
| --- | --- | --- |
| 1 | C1-N2-C3-C4 -18°; C5-C6-C7-Si8 -91°; C6-C7-Si8-C9 62°; C12-C13-N14-C15 -98°; C13-N14-C16-N17 -163° | 0.00 |
| 2 | C1-N2-C3-C4 -6°; C5-C6-C7-Si8 -90°; C6-C7-Si8-C9 -178°; C12-C13-N14-C15 -48°; C13-N14-C16-N17 11°; hydrogen bond N2-H···N17 2.09 Å | 2.92 |
| 3 | C1-N2-C3-C4 -17°; C5-C6-C7-Si8 -91°; C6-C7-Si8-C9 61°; C12-C13-N14-C15 -101°; C13-N14-C16-N17 15° | 4.66 |

### CNc1ccc(F)cc1CO

| conformer | shape | ΔE (kJ/mol) |
| --- | --- | --- |
| 1 | C1-N2-C3-C4 -11°; C8-C9-C10-O11 122°; C9-C10-O11-H21 -58°; hydrogen bond N2-H···O11 2.12 Å | 0.00 |
| 2 | C1-N2-C3-C4 -11°; C8-C9-C10-O11 121°; C9-C10-O11-H21 178°; hydrogen bond N2-H···O11 2.10 Å | 5.76 |
| 3 | C1-N2-C3-C4 -9°; C8-C9-C10-O11 -115°; C9-C10-O11-H21 -49° | 9.36 |
| 4 | C1-N2-C3-C4 11°; C8-C9-C10-O11 8°; C9-C10-O11-H21 66° | 13.96 |
| 5 | C1-N2-C3-C4 -98°; C8-C9-C10-O11 -129°; C9-C10-O11-H21 -48° | 14.79 |